Reaction enthalpies from bond strengths, computed (isolated molecules, 298.15 K, bond dissociation enthalpies in kcal/mol, machine-learned potential, ±0.5 kcal/mol):

Cc1cn(C(C)C)nn1 + CCl → C + Cc1cn(C(C)(C)Cl)nn1
Broken: H-C in Cc1cn(C(C)C)nn1 92.2, C-Cl in CCl 83.6
Formed: H-C in C 104.7, C-Cl in Cc1cn(C(C)(C)Cl)nn1 76.4
ΔH = 175.8 - 181.1 = -5.3 kcal/mol

CC(=O)c1cc(C2CC2)[nH]n1 + N → CC(N)=O + c1cc(C2CC2)[nH]n1
Broken: C-C in CC(=O)c1cc(C2CC2)[nH]n1 104.2, N-H in N 107.2
Formed: C-N in CC(N)=O 98.0, C-H in c1cc(C2CC2)[nH]n1 116.8
ΔH = 211.4 - 214.8 = -3.4 kcal/mol

CC(C)C1CCCC(c2ccccc2)N1 + CCl → CC1CCCC(c2ccccc2)N1 + CC(C)Cl
Broken: C-C in CC(C)C1CCCC(c2ccccc2)N1 80.6, C-Cl in CCl 83.6
Formed: C-C in CC1CCCC(c2ccccc2)N1 84.0, C-Cl in CC(C)Cl 85.3
ΔH = 164.2 - 169.3 = -5.1 kcal/mol

CC#CC=NOC(C)=O + N → CC(=O)ON + CC#CC=N
Broken: O-N in CC#CC=NOC(C)=O 52.2, N-H in N 107.2
Formed: O-N in CC(=O)ON 57.0, N-H in CC#CC=N 92.0
ΔH = 159.4 - 149.0 = 10.4 kcal/mol